Reaction enthalpies from bond strengths (computed, gas phase, 298.15 K, bond dissociation enthalpies in kcal/mol, ±0.6 kcal/mol)

C#CC=Cc1cccc(CF)c1 + BrBr → FCc1cccc(Br)c1 + C#CC=CBr
Broken: C-C in C#CC=Cc1cccc(CF)c1 119.2, Br-Br in BrBr 46.0
Formed: C-Br in FCc1cccc(Br)c1 82.0, C-Br in C#CC=CBr 81.8
ΔH = 165.2 - 163.8 = 1.4 kcal/mol

CC(=O)CNC(=O)OCS + ClCl → O=C(NCCl)OCS + CC(=O)Cl
Broken: C-C in CC(=O)CNC(=O)OCS 78.5, Cl-Cl in ClCl 57.8
Formed: C-Cl in O=C(NCCl)OCS 78.9, C-Cl in CC(=O)Cl 84.2
ΔH = 136.3 - 163.1 = -26.8 kcal/mol

CC(C)CC(=O)C(=O)O + F → CF + CCCC(=O)C(=O)O
Broken: C-C in CC(C)CC(=O)C(=O)O 88.0, F-H in F 136.3
Formed: C-F in CF 110.3, C-H in CCCC(=O)C(=O)O 98.5
ΔH = 224.3 - 208.8 = 15.5 kcal/mol

CS(=O)(=O)COC(=O)NCC=O + O → CS(=O)(=O)COC(=O)NCC(=O)O + [H][H]
Broken: C-H in CS(=O)(=O)COC(=O)NCC=O 91.9, O-H in O 118.6
Formed: C-O in CS(=O)(=O)COC(=O)NCC(=O)O 111.8, H-H in [H][H] 104.1
ΔH = 210.5 - 215.9 = -5.4 kcal/mol